Computed heats of reaction (isolated molecules, 298.15 K, from a machine-learned potential, ±0.8 kcal/mol)

reaction,type,ΔH (kcal/mol)
Nc1ccc(C=CC=NCO)cc1 + ClCl ⇌ Nc1ccc(C=CC=NCO)cc1Cl + Cl,chlorination of the aromatic ring,-30.3
Nc1ccc(C=CC=NCO)cc1 + ClCl ⇌ Nc1ccc(C=CC=NCO)c(Cl)c1 + Cl,chlorination of the aromatic ring,-28.7
Nc1ccc(C=CC=NCO)cc1 ⇌ Nc1ccc(C=CC=NC=O)cc1 + [H][H],loss of hydrogen from the alcohol,11.6
Nc1ccc(C=CC=NCO)cc1 + ClCl ⇌ Nc1ccc(C=CC=NC(O)Cl)cc1 + Cl,chlorination of a saturated carbon,-34.8
Nc1ccc(C=CC=NCO)cc1 + C ⇌ C=NCO + CC=Cc1ccc(N)cc1,exchange of groups with methane,12.9
Nc1ccc(C=CC=NCO)cc1 + O ⇌ Nc1ccc(CC(O)C=NCO)cc1,addition of water to the C=C bond,-6.3
Nc1ccc(C=CC=NCO)cc1 + O ⇌ Nc1ccc(C(O)CC=NCO)cc1,addition of water to the C=C bond,-5.0
Nc1ccc(C=CC=NCO)cc1 + BrBr ⇌ Nc1ccc(C(Br)C(Br)C=NCO)cc1,addition of bromine to the C=C bond,-20.8
Nc1ccc(C=CC=NCl)cc1 + Br ⇌ Nc1ccc(C(Br)CC=NCl)cc1,addition of hydrogen bromide to the C=C bond,-9.1
Nc1ccc(C=CC=NCl)cc1 + [H][H] ⇌ Nc1ccc(C=CCNCl)cc1,hydrogenation of the C=N bond,-13.0
Nc1ccc(C=CC=NCl)cc1 + ClCl ⇌ Nc1ccc(C=CC=NCl)cc1Cl + Cl,chlorination of the aromatic ring,-30.1
Nc1ccc(C=CC=NCl)cc1 + Cl ⇌ Nc1ccc(C(Cl)CC=NCl)cc1,addition of hydrogen chloride to the C=C bond,-6.9
Nc1ccc(C=CC=NCl)cc1 + ClCl ⇌ Nc1ccc(C=CC=NCl)c(Cl)c1 + Cl,chlorination of the aromatic ring,-28.6
Nc1ccc(C=CC=NCl)cc1 + O[N+](=O)[O-] ⇌ Nc1ccc(C=CC=NCl)cc1[N+](=O)[O-] + O,nitration of the aromatic ring with nitric acid,-31.7
Nc1ccc(C=CC=NCl)cc1 + Cl ⇌ Nc1ccc(CC(Cl)C=NCl)cc1,addition of hydrogen chloride to the C=C bond,-6.0
Nc1ccc(C=CC=NCl)cc1 + O ⇌ Nc1ccc(C(O)CC=NCl)cc1,addition of water to the C=C bond,-3.8